Calculated bond dissociation enthalpy by substituent (isolated molecules, 298.15 K, machine-learned potential, ±0.5 kcal/mol):

| substituent | molecule | product | bond dissociation enthalpy (kcal/mol) |
| --- | --- | --- | --- |
| 4-cyanophenyl | C=C(c1ccc(C#N)cc1)C1CO1 | C=[C]c1ccc(C#N)cc1 + [CH]1CO1 | 98.5 |
| 4-methylphenyl | C=C(c1ccc(C)cc1)C1CO1 | C=[C]c1ccc(C)cc1 + [CH]1CO1 | 99.9 |
| 2-furyl | C=C(c1ccco1)C1CO1 | C=[C]c1ccco1 + [CH]1CO1 | 101.1 |
| dimethylamino | C=C(C1CO1)N(C)C | C=[C]N(C)C + [CH]1CO1 | 102.9 |
| ethyl | C=C(CC)C1CO1 | C=[C]CC + [CH]1CO1 | 104.9 |
| benzyl | C=C(Cc1ccccc1)C1CO1 | C=[C]Cc1ccccc1 + [CH]1CO1 | 105.7 |
| phenoxy | C=C(Oc1ccccc1)C1CO1 | C=[C]Oc1ccccc1 + [CH]1CO1 | 106.0 |
| acetyl | C=C(C(C)=O)C1CO1 | C=[C]C(C)=O + [CH]1CO1 | 106.1 |
| methoxymethyl | C=C(COC)C1CO1 | C=[C]COC + [CH]1CO1 | 106.7 |
| trifluoromethoxy | C=C(OC(F)(F)F)C1CO1 | C=[C]OC(F)(F)F + [CH]1CO1 | 108.2 |
| carboxy | C=C(C(=O)O)C1CO1 | C=[C]C(=O)O + [CH]1CO1 | 109.2 |
| formyl | C=C(C=O)C1CO1 | C=[C]C=O + [CH]1CO1 | 109.9 |

| substituent | molecule | product | bond dissociation enthalpy (kcal/mol) |
| --- | --- | --- | --- |
| mercapto | O=C(O)CCCCCS | [CH2]CCCC(=O)O + [CH2]S | 82.9 |
| methoxycarbonyl | COC(=O)CCCCCC(=O)O | [CH2]C(=O)OC + [CH2]CCCC(=O)O | 86.0 |
| cyclopropyl | O=C(O)CCCCCC1CC1 | [CH2]CCCC(=O)O + [CH2]C1CC1 | 86.1 |
| methoxy | COCCCCCC(=O)O | [CH2]OC + [CH2]CCCC(=O)O | 86.2 |
| hydroxy | O=C(O)CCCCCO | [CH2]CCCC(=O)O + [CH2]O | 86.4 |
| aminomethyl | NCCCCCCC(=O)O | [CH2]CN + [CH2]CCCC(=O)O | 88.4 |
| chloro | O=C(O)CCCCCCl | [CH2]CCCC(=O)O + [CH2]Cl | 88.6 |
| isopropyl | CC(C)CCCCCC(=O)O | [CH2]C(C)C + [CH2]CCCC(=O)O | 88.7 |
| hydroxymethyl | O=C(O)CCCCCCO | [CH2]CCCC(=O)O + [CH2]CO | 89.1 |
| acetoxy | CC(=O)OCCCCCC(=O)O | [CH2]OC(C)=O + [CH2]CCCC(=O)O | 89.8 |
| bromo | O=C(O)CCCCCBr | [CH2]CCCC(=O)O + [CH2]Br | 90.1 |
| trifluoromethyl | O=C(O)CCCCCC(F)(F)F | [CH2]CCCC(=O)O + [CH2]C(F)(F)F | 93.1 |

| substituent | molecule | product | bond dissociation enthalpy (kcal/mol) |
| --- | --- | --- | --- |
| 2-furyl | OCC(Cc1ccco1)c1ccco1 | OC[CH]c1ccco1 + [CH2]c1ccco1 | 61.0 |
| 4-nitrophenyl | O=[N+]([O-])c1ccc(CC(CO)c2ccco2)cc1 | [CH2]c1ccc([N+](=O)[O-])cc1 + OC[CH]c1ccco1 | 63.9 |
| dihydroxyboryl | OCC(CB(O)O)c1ccco1 | OC[CH]c1ccco1 + [CH2]B(O)O | 71.0 |
| methoxy | COCC(CO)c1ccco1 | [CH2]OC + OC[CH]c1ccco1 | 73.1 |
| hydroxy | OCC(CO)c1ccco1 | [CH2]O + OC[CH]c1ccco1 | 73.8 |
| H | CC(CO)c1ccco1 | [CH3] + OC[CH]c1ccco1 | 75.9 |
| acetoxy | CC(=O)OCC(CO)c1ccco1 | [CH2]OC(C)=O + OC[CH]c1ccco1 | 76.4 |